Computed reaction enthalpies from bond strengths (gas phase, 298.15 K, bond dissociation enthalpies in kcal/mol, ±0.6 kcal/mol):

N#Cc1ccc2ccc(S)nc2c1 + OO (hydrogen peroxide) -> Oc1ccc2ccc(S)nc2c1 + N#CO
Broken: C-C in N#Cc1ccc2ccc(S)nc2c1 133.0, O-O in OO (hydrogen peroxide) 50.1
Formed: C-O in Oc1ccc2ccc(S)nc2c1 112.4, C-O in N#CO 117.6
ΔH = 183.1 - 230.0 = -46.9 kcal/mol

NC(=O)c1ccc2ccc(C(F)(F)F)cc2n1 + N (ammonia) -> NC(=O)c1ccc2ccc(N)cc2n1 + FC(F)F (fluoroform)
Broken: C-C in NC(=O)c1ccc2ccc(C(F)(F)F)cc2n1 110.1, N-H in N (ammonia) 107.2
Formed: C-N in NC(=O)c1ccc2ccc(N)cc2n1 105.3, C-H in FC(F)F (fluoroform) 106.6
ΔH = 217.3 - 211.9 = 5.4 kcal/mol